**Calculated tautomeric equilibria (isolated molecules, 298.15 K, from a machine-learned potential, ±0.5 kcal/mol)**

| tautomer A | tautomer B | ΔH (A to B) (kcal/mol) | ΔG (A to B) (kcal/mol) |
| --- | --- | --- | --- |
| N=C(O)C1=C(O)NC1C=C(O)O | NC(=O)C1C(=O)NC1CC(=O)O | -62.4 | -61.8 |
| NC(O)=C1C(=O)NC1CC(=O)O | NC(=O)C1C(=O)NC1CC(=O)O | -15.9 | -16.5 |
| N=C(O)C1=C(O)NC1CC(=O)O | NC(=O)C1C(=O)NC1CC(=O)O | -33.6 | -34.7 |
| NC(O)=C1C(=O)NC1C=C(O)O | NC(=O)C1C(=O)NC1CC(=O)O | -41.1 | -41.4 |